Geometry (computed, gas phase, Å, at the energy minimum)

17
C5H10O2
O -2.00 -1.16 -0.22
C -1.42 -2.23 0.51
H -1.41 0.27 1.15
C 2.11 1.68 -0.60
C -1.40 0.08 0.07
H -1.49 -2.05 1.58
H 2.97 1.82 0.05
C 0.96 1.12 0.18
H 0.17 -0.12 -1.45
H -2.01 0.83 -0.43
H 0.60 1.71 1.01
H 2.38 1.01 -1.41
H -1.98 -3.13 0.25
C 0.01 0.18 -0.42
H 1.84 2.65 -1.02
H -0.37 -2.37 0.25
O 1.04 -0.28 0.48

Structure: COC[C@@H]1O[C@H]1C

24
C5H14N2O2S
H 2.77 1.46 0.71
C 0.47 2.09 -1.81
C 2.42 1.82 -0.27
C -1.04 -2.39 1.58
O -1.56 0.33 0.86
H 1.00 1.61 -2.63
C 0.94 1.54 -0.47
C 0.70 0.03 -0.35
H -3.01 -2.87 1.79
H -0.60 1.93 -1.96
H 1.16 -0.35 0.57
H 1.11 -0.52 -1.20
H -2.65 -1.31 2.15
H 2.62 2.88 -0.33
S -1.01 -0.41 -0.23
O -1.61 -0.35 -1.53
H 0.67 3.16 -1.86
H -1.49 -2.54 -0.48
H -0.71 -3.42 1.64
N -2.32 -2.26 2.22
H 0.38 2.02 0.33
H -0.32 -1.78 2.13
N -0.94 -2.00 0.16
H 3.02 1.32 -1.04

Structure: CC(C)CS(=O)(=O)NCN

30
C11H16N2S
H 0.46 -3.05 -0.15
C -0.87 2.47 -0.90
H -0.29 -1.71 -2.04
C 1.03 3.90 -0.84
H -2.28 -1.49 2.70
H 1.53 4.81 -0.52
H -0.92 -0.37 2.57
C -0.28 3.65 -0.47
H 0.39 -0.03 0.24
H -0.20 -2.54 3.55
H 1.78 1.27 -2.59
H 1.44 -1.32 2.17
H -1.89 2.22 -0.63
H -0.82 4.36 0.14
N 1.76 3.07 -1.59
C -1.33 -1.32 2.20
C 0.99 -2.24 1.78
C -0.35 -2.46 2.47
N 0.03 -0.84 -1.62
H 1.86 -1.98 -0.17
C 0.01 -0.96 -0.18
C -0.14 1.59 -1.68
S -1.72 -1.15 0.44
H -0.80 -3.39 2.13
C -0.71 0.29 -2.17
C 1.18 1.94 -1.99
H 1.67 -3.05 2.03
H -0.63 0.23 -3.25
H -1.78 0.26 -1.91
C 0.87 -2.13 0.27

Structure: c1cncc(CN[C@@H]2CCCCS2)c1

23
C6H11NO4S
H 1.05 -0.56 -1.84
H -2.98 -0.31 0.74
O -0.88 -1.50 -0.28
H 2.44 1.45 1.04
H -4.07 -0.54 -1.62
H 3.42 -0.04 1.02
C -3.19 -0.07 -2.05
C -2.18 0.37 0.47
O 2.07 1.10 3.35
H -2.02 1.11 1.25
H -3.44 0.36 -3.02
C 2.43 0.38 1.17
C 1.44 -0.30 0.25
S -2.63 1.29 -1.02
H -2.40 -0.81 -2.18
H 1.37 -1.36 0.48
N 2.08 0.13 2.60
H 1.81 0.99 -1.43
H 2.77 -0.51 -1.42
O 1.85 -1.02 2.93
C 1.79 -0.08 -1.20
C -0.92 -0.40 0.21
O 0.17 0.31 0.56

Structure: CSCC(=O)O[C@@H](C)C[N+](=O)[O-]

25
C9H13FO2
F -3.78 -0.98 1.10
C 0.01 0.63 3.08
H 0.52 1.29 3.76
H -1.15 1.15 -1.77
H 0.68 -0.10 0.38
O 1.98 -1.96 -1.01
H 3.53 -0.41 -3.27
C 1.41 0.27 -1.67
O -1.90 0.79 0.05
H -3.05 -0.43 2.89
H -1.23 2.12 2.26
C -1.72 0.19 1.33
H 3.47 -2.18 -3.04
H -1.22 -0.78 1.21
H 2.20 -1.33 -3.95
C 2.88 -1.27 -3.10
C -0.85 0.75 -0.81
H 2.22 0.97 -1.45
C 0.38 0.29 -0.58
C 2.07 -1.09 -1.84
H 0.99 0.58 -2.62
C -3.11 -0.05 1.87
C -0.94 1.07 2.26
H 0.31 -0.41 3.07
H -3.68 0.88 1.86

Structure: C=C[C@@H](CF)O/C=C/CC(C)=O